**Bond dissociation enthalpy by substituent (computed, isolated molecules, 298.15 K, ±0.6 kcal/mol)**

substituent: molecule, product, bond dissociation enthalpy (kcal/mol)
- vinyl: C=CCC(=O)c1cccc([N+](=O)[O-])c1, [CH2]C=C + O=[C]c1cccc([N+](=O)[O-])c1, 70.3
- ethynyl: C#CCC(=O)c1cccc([N+](=O)[O-])c1, C#C[CH2] + O=[C]c1cccc([N+](=O)[O-])c1, 72.5
- phenyl: O=C(Cc1ccccc1)c1cccc([N+](=O)[O-])c1, O=[C]c1cccc([N+](=O)[O-])c1 + [CH2]c1ccccc1, 73.6
- cyano: N#CCC(=O)c1cccc([N+](=O)[O-])c1, [CH2]C#N + O=[C]c1cccc([N+](=O)[O-])c1, 74.5
- formyl: O=CCC(=O)c1cccc([N+](=O)[O-])c1, [CH2]C=O + O=[C]c1cccc([N+](=O)[O-])c1, 76.0
- dimethylamino: CN(C)CC(=O)c1cccc([N+](=O)[O-])c1, [CH2]N(C)C + O=[C]c1cccc([N+](=O)[O-])c1, 76.6
- methylthio: CSCC(=O)c1cccc([N+](=O)[O-])c1, [CH2]SC + O=[C]c1cccc([N+](=O)[O-])c1, 77.8
- mercapto: O=C(CS)c1cccc([N+](=O)[O-])c1, O=[C]c1cccc([N+](=O)[O-])c1 + [CH2]S, 77.9
- amino: NCC(=O)c1cccc([N+](=O)[O-])c1, [CH2]N + O=[C]c1cccc([N+](=O)[O-])c1, 78.6
- acetyl: CC(=O)CC(=O)c1cccc([N+](=O)[O-])c1, [CH2]C(C)=O + O=[C]c1cccc([N+](=O)[O-])c1, 78.7
- carboxy: O=C(O)CC(=O)c1cccc([N+](=O)[O-])c1, [CH2]C(=O)O + O=[C]c1cccc([N+](=O)[O-])c1, 79.0
- methoxy: COCC(=O)c1cccc([N+](=O)[O-])c1, [CH2]OC + O=[C]c1cccc([N+](=O)[O-])c1, 79.5
- methoxycarbonyl: COC(=O)CC(=O)c1cccc([N+](=O)[O-])c1, [CH2]C(=O)OC + O=[C]c1cccc([N+](=O)[O-])c1, 79.7
- acetamido: CC(=O)NCC(=O)c1cccc([N+](=O)[O-])c1, [CH2]NC(C)=O + O=[C]c1cccc([N+](=O)[O-])c1, 79.8
- nitro: O=C(C[N+](=O)[O-])c1cccc([N+](=O)[O-])c1, O=[C]c1cccc([N+](=O)[O-])c1 + [CH2][N+](=O)[O-], 80.0
- chloro: O=C(CCl)c1cccc([N+](=O)[O-])c1, O=[C]c1cccc([N+](=O)[O-])c1 + [CH2]Cl, 80.2
- bromo: O=C(CBr)c1cccc([N+](=O)[O-])c1, O=[C]c1cccc([N+](=O)[O-])c1 + [CH2]Br, 82.1
- carbamoyl: NC(=O)CC(=O)c1cccc([N+](=O)[O-])c1, [CH2]C(N)=O + O=[C]c1cccc([N+](=O)[O-])c1, 82.2
- fluoro: O=C(CF)c1cccc([N+](=O)[O-])c1, O=[C]c1cccc([N+](=O)[O-])c1 + [CH2]F, 82.4
- cyclopropyl: O=C(CC1CC1)c1cccc([N+](=O)[O-])c1, O=[C]c1cccc([N+](=O)[O-])c1 + [CH2]C1CC1, 82.5
- acetoxy: CC(=O)OCC(=O)c1cccc([N+](=O)[O-])c1, [CH2]OC(C)=O + O=[C]c1cccc([N+](=O)[O-])c1, 82.8
- hydroxy: O=C(CO)c1cccc([N+](=O)[O-])c1, O=[C]c1cccc([N+](=O)[O-])c1 + [CH2]O, 83.5
- trifluoromethyl: O=C(CC(F)(F)F)c1cccc([N+](=O)[O-])c1, O=[C]c1cccc([N+](=O)[O-])c1 + [CH2]C(F)(F)F, 83.8
- tert-butyl: CC(C)(C)CC(=O)c1cccc([N+](=O)[O-])c1, [CH2]C(C)(C)C + O=[C]c1cccc([N+](=O)[O-])c1, 85.2
- methyl: CCC(=O)c1cccc([N+](=O)[O-])c1, [CH2]C + O=[C]c1cccc([N+](=O)[O-])c1, 85.6
- ethyl: CCCC(=O)c1cccc([N+](=O)[O-])c1, [CH2]CC + O=[C]c1cccc([N+](=O)[O-])c1, 85.9
- isopropyl: CC(C)CC(=O)c1cccc([N+](=O)[O-])c1, [CH2]C(C)C + O=[C]c1cccc([N+](=O)[O-])c1, 86.0
- methylsulfonyl: CS(=O)(=O)CC(=O)c1cccc([N+](=O)[O-])c1, [CH2]S(C)(=O)=O + O=[C]c1cccc([N+](=O)[O-])c1, 86.0
- H: CC(=O)c1cccc([N+](=O)[O-])c1, [CH3] + O=[C]c1cccc([N+](=O)[O-])c1, 86.3
- aminomethyl: NCCC(=O)c1cccc([N+](=O)[O-])c1, [CH2]CN + O=[C]c1cccc([N+](=O)[O-])c1, 87.3
- hydroxymethyl: O=C(CCO)c1cccc([N+](=O)[O-])c1, O=[C]c1cccc([N+](=O)[O-])c1 + [CH2]CO, 87.8